Conformers of O=C(Oc1ccc2ncnnc2c1)c1cccc2ccccc12, calculated (isolated molecules, atoms numbered as in the SMILES, hydrogens last, ±0.1 kcal/mol):

conformer,shape,ΔE (kcal/mol)
1,O1-C2-O3-C4 7°; C2-O3-C4-C5 60°; O1-C2-C14-C15 -159°,0.00
2,O1-C2-O3-C4 -2°; C2-O3-C4-C5 63°; O1-C2-C14-C15 163°,0.13
3,O1-C2-O3-C4 -1°; C2-O3-C4-C5 -134°; O1-C2-C14-C15 159°,0.81
4,O1-C2-O3-C4 4°; C2-O3-C4-C5 59°; O1-C2-C14-C15 29°,1.38
5,O1-C2-O3-C4 -3°; C2-O3-C4-C5 115°; O1-C2-C14-C15 -29°,2.00